## Conformers, calculated (gas phase, atoms numbered as in the SMILES, hydrogens last, machine-learned potential, ±0.1 kcal/mol)

### CC(C)[C@H](c1noc(CCl)n1)[C@H](O/C=N\OC(F)F)B(O)O

conformer: shape | relative energy (kcal/mol)
- 1: C1-C2-C4-C5 -58°; C2-C4-C5-N6 117°; O7-C8-C9-Cl10 -85°; C2-C4-C12-O13 44°; C4-C12-O13-C14 106° | 0.00
- 2: C1-C2-C4-C5 -61°; C2-C4-C5-N6 115°; O7-C8-C9-Cl10 -81°; C2-C4-C12-O13 -84°; C4-C12-O13-C14 152°; hydrogen bond O21-H···N11 2.30 Å | 0.05
- 3: C1-C2-C4-C5 176°; C2-C4-C5-N6 133°; O7-C8-C9-Cl10 -77°; C2-C4-C12-O13 48°; C4-C12-O13-C14 156° | 1.62
- 4: C1-C2-C4-C5 178°; C2-C4-C5-N6 128°; O7-C8-C9-Cl10 81°; C2-C4-C12-O13 49°; C4-C12-O13-C14 156° | 1.93
- 5: C1-C2-C4-C5 75°; C2-C4-C5-N6 -42°; O7-C8-C9-Cl10 -76°; C2-C4-C12-O13 -124°; C4-C12-O13-C14 -60° | 4.81

### CC(C)[C@H](c1noc(CCl)n1)[C@@H](O/C=N\OC(F)F)B(O)O

- 1: C1-C2-C4-C5 -58°; C2-C4-C5-N6 101°; O7-C8-C9-Cl10 -78°; C2-C4-C12-O13 -178°; C4-C12-O13-C14 -140°; hydrogen bond O21-H···O16 1.97 Å | 0.00
- 2: C1-C2-C4-C5 -65°; C2-C4-C5-N6 155°; O7-C8-C9-Cl10 -77°; C2-C4-C12-O13 61°; C4-C12-O13-C14 -173° | 2.61
- 3: C1-C2-C4-C5 174°; C2-C4-C5-N6 152°; O7-C8-C9-Cl10 -80°; C2-C4-C12-O13 58°; C4-C12-O13-C14 -172° | 3.47

### CC(C)[C@]1(B(O)O)CCC[C@H]1Br

- 1: C1-C2-C4-B5 46°; C2-C4-B5-O6 -112°; C4-B5-O6-H20 -4°; C4-B5-O7-H21 178° | 0.00
- 2: C1-C2-C4-B5 -67°; C2-C4-B5-O6 145°; C4-B5-O6-H20 -18°; C4-B5-O7-H21 -175° | 0.95
- 3: C1-C2-C4-B5 -179°; C2-C4-B5-O6 -120°; C4-B5-O6-H20 -5°; C4-B5-O7-H21 178° | 2.61
- 4: C1-C2-C4-B5 -166°; C2-C4-B5-O6 20°; C4-B5-O6-H20 177°; C4-B5-O7-H21 -179° | 3.95
- 5: C1-C2-C4-B5 -64°; C2-C4-B5-O6 144°; C4-B5-O6-H20 -18°; C4-B5-O7-H21 5° | 4.33